# Enthalpies of homolysis of O=C(Cc1ccccc1)OCCc1ccccc1 (calculated, gas phase, 298.15 K, ±0.7 kcal/mol)

bond,radicals formed,enthalpy of homolysis (kcal/mol)
C-C,[CH2]OC(=O)Cc1ccccc1 + [CH2]c1ccccc1,80.1
C-C,O=[C]OCCc1ccccc1 + [CH2]c1ccccc1,82.6
C-H,O=C([CH]c1ccccc1)OCCc1ccccc1 + [H],86.4
C-H,O=C(Cc1ccccc1)OC[CH]c1ccccc1 + [H],91.7
C-O,[O]C(=O)Cc1ccccc1 + [CH2]Cc1ccccc1,92.3
C-H,O=C(Cc1ccccc1)O[CH]Cc1ccccc1 + [H],98.9
C-C,[CH2]C(=O)OCCc1ccccc1 + [c]1ccccc1,100.3
C-O,O=[C]Cc1ccccc1 + [O]CCc1ccccc1,102.2
C-C,[CH2]COC(=O)Cc1ccccc1 + [c]1ccccc1,106.0
C-H,O=C(Cc1ccccc1)OCCc1[c]cccc1 + [H],112.2
C-H,O=C(Cc1ccccc1)OCCc1c[c]ccc1 + [H],112.5
C-H,O=C(Cc1c[c]ccc1)OCCc1ccccc1 + [H],112.7
C-H,O=C(Cc1ccccc1)OCCc1cc[c]cc1 + [H],112.7
C-H,O=C(Cc1cc[c]cc1)OCCc1ccccc1 + [H],112.9
C-H,O=C(Cc1[c]cccc1)OCCc1ccccc1 + [H],113.2